**Geometry (calculated, gas phase, Å, at the energy minimum)**

14
C4H6ClNOS
S -0.2903 0.2220 -2.6289
C -1.2675 -0.0559 1.2637
H -2.2773 0.0536 0.8791
H -1.2594 -0.7875 2.0665
Cl -0.8169 1.5115 1.9915
H -0.2981 1.5685 -0.7101
N 1.4732 0.3885 -0.4803
H 2.3151 0.8788 -0.7338
C 0.0921 0.5702 -0.9038
C -0.3050 -0.4666 0.1800
C 1.1895 -0.4659 0.5528
O 1.8570 -0.9819 1.4053
H -0.6244 -1.4162 -0.2488
H 0.2120 -1.0192 -2.6331
SMILES: O=C1N[C@@H](S)[C@@H]1CCl

21
C9H8ClNOS
H -0.7560 0.9140 1.8082
N -0.1534 1.5632 -2.3694
H 0.3046 2.1985 -0.3767
C 1.3547 -2.2004 0.9353
C 0.5285 -0.6190 2.5664
S -1.8349 3.0753 -0.7463
C -0.8485 0.3473 -0.8244
C -0.1618 0.0432 1.5608
C -0.5265 1.8628 -0.9962
C -0.0979 -0.3986 0.2380
H 1.9461 -3.0737 0.7046
C 1.2849 -1.7383 2.2407
H -2.7584 2.4296 -1.4698
C 0.6609 -1.5265 -0.0652
H 0.1933 2.1467 -3.1130
Cl 2.1531 -2.5675 3.4877
H -1.9232 0.1783 -0.7498
C -0.3602 0.2134 -2.2802
O -0.1993 -0.6910 -3.0547
H 0.4849 -0.2769 3.5896
H 0.7090 -1.8805 -1.0856
SMILES: O=C1N[C@@H](S)[C@@H]1c1ccc(Cl)cc1

21
C9H8ClNOS
H -1.9623 1.2738 0.5260
C 0.3815 -1.4257 1.9842
Cl -1.4403 -2.2495 3.7966
C -0.0881 0.7844 -2.2005
H 0.2104 2.2563 -0.5722
H 1.8169 -0.7392 0.5513
S -1.1588 -0.6431 -2.4132
H 1.7591 0.3411 -3.4092
O 2.9342 1.0480 -0.8965
N 1.3136 0.6231 -2.5516
C -1.3016 0.5208 0.9351
C 1.8157 0.9693 -1.3279
C 0.8133 -0.6186 0.9353
C -0.8956 -1.2497 2.4934
H -2.7357 -0.1550 2.3911
H 1.0308 -2.1786 2.4054
C 0.4002 1.2001 -0.7629
H -0.5420 -1.4275 -1.5194
H -0.5824 1.5903 -2.7418
C -1.7456 -0.2781 1.9784
C -0.0231 0.3578 0.3983
SMILES: O=C1N[C@@H](S)[C@H]1c1ccc(Cl)cc1

23
C9H8N2O3S
N -3.1608 -0.7027 0.2520
H -1.0414 -0.7169 2.0340
H 2.2739 2.3687 -0.1052
O 4.1124 1.9135 -1.5512
H -3.1606 0.2520 2.9828
C -2.4178 0.4402 0.7597
H 0.1533 1.7934 1.0679
C 0.0666 -0.2000 0.2659
O -2.0171 -2.7546 0.0508
H 0.2590 -2.1212 -0.6687
H -2.2252 1.2063 0.0090
C 1.8854 -0.8233 -1.1951
H 2.3911 -1.5338 -1.8292
H -4.0975 -0.7868 -0.1071
C 2.4207 0.4415 -1.0191
N 3.6699 0.7854 -1.7109
C 0.6984 -1.1413 -0.5457
O 4.1888 -0.0762 -2.4040
S -3.1101 1.3163 2.1717
C 0.6370 1.0649 0.4301
C 1.8186 1.3974 -0.2146
C -1.2138 -0.5253 0.9744
C -2.1307 -1.5976 0.3523
SMILES: O=C1N[C@@H](S)[C@@H]1c1ccc([N+](=O)[O-])cc1

23
C9H8N2O3S
C 0.2864 -1.1658 0.0365
H 0.4218 1.9947 -1.1807
C -1.5735 0.2110 -0.9663
O -2.6211 -2.0994 -1.1055
C 2.4705 -0.2374 0.2804
C 1.6045 -1.3020 0.4586
H -4.1716 -0.4002 0.6021
H -1.1392 0.6429 1.8740
H 2.7823 1.7550 -0.4313
C 0.7557 1.0719 -0.7257
N -3.3261 -0.1983 0.0940
C -2.5244 1.0109 -0.0004
C -2.5475 -0.9606 -0.7318
S -1.8891 1.6993 1.5333
H 1.9618 -2.2120 0.9137
C -0.1488 0.0210 -0.5521
O 4.1877 -1.4246 1.2577
O 4.6085 0.5791 0.5495
H -0.3983 -1.9949 0.1479
H -1.6345 0.5903 -1.9861
N 3.8625 -0.3719 0.7298
C 2.0718 0.9530 -0.3101
H -3.0392 1.8381 -0.4874
SMILES: O=C1N[C@@H](S)[C@H]1c1ccc([N+](=O)[O-])cc1

16
C3H5BN2O5
C -0.3903 -0.3131 0.0963
O -1.7351 0.6343 -1.8185
N -0.0120 1.6353 -0.5373
H 0.1038 2.6055 -0.7789
H 1.6496 -2.9192 -0.5355
H -1.1761 -1.7137 -1.9160
H 1.6097 0.6826 0.5348
O -0.4227 -2.2188 -1.5937
O 0.8618 0.8970 2.8135
O -0.7411 2.1317 2.0180
N 0.1888 1.3539 1.9057
O 1.3707 -2.1282 -0.0676
H -1.1387 -0.5566 0.8520
B 0.2135 -1.6225 -0.5551
C -0.9201 0.6829 -0.9402
C 0.5382 0.8490 0.5226
SMILES: O=C1N[C@@H]([N+](=O)[O-])[C@@H]1B(O)O